## Electron affinities of radicals (computed, gas phase, 298.15 K, machine-learned potential, ±0.6 kcal/mol)

radical: anion; electron affinity (kcal/mol)
COC(=O)c1ccc2c(c1)[N]C=C2OC: COC(=O)c1ccc2c(OC)c[n-]c2c1; 55.8
CSc1cccc([N]CC(N)=O)c1: CSc1cccc([N-]CC(N)=O)c1; 51.2
CSc1cccc(N[CH]C(N)=O)c1: CSc1cccc(N[CH-]C(N)=O)c1; 36.4
CSc1cccc(NCC([NH])=O)c1: CSc1cccc(NCC([NH-])=O)c1; 79.5
C=CC[N]S(=O)(=O)CC1CC1: C=CC[N-]S(=O)(=O)CC1CC1; 69.8
C=CCNS(=O)(=O)[CH]C1CC1: C=CCNS(=O)(=O)[CH-]C1CC1; 45.2